Distorted molecules, calculated forces (nN, ±0.014) and positions (pm). Atoms in the order of the SMILES, hydrogens last

## C=C(C)C/C(=N\C)C(N)=O

Energy above the relaxed shape: 406 zJ

Forces:
C1 -4.136 6.511 -4.325
C2 4.078 4.475 4.473
C3 -0.805 0.591 -5.176
C4 -3.697 -4.302 -3.528
C5 6.390 3.057 -6.282
N6 -2.352 -4.611 11.743
C7 -4.053 3.884 -1.933
C8 -5.894 -5.105 15.802
N9 -2.439 3.728 -14.302
O10 3.958 4.249 -11.520
H11 3.274 -6.102 2.826
H12 -0.351 0.039 0.102
H13 -0.040 0.000 4.699
H14 0.427 -0.906 -0.285
H15 -0.582 -0.045 0.161
H16 1.067 -0.847 0.672
H17 0.637 0.286 -0.126
H18 -0.159 -1.722 -0.847
H19 0.847 0.327 -0.971
H20 1.311 -1.079 -0.202
H21 -0.440 -1.425 3.152
H22 2.961 -1.006 5.867

Positions:
C1 209.5 92.7 119.3
C2 123.3 82.1 14.2
C3 63.9 206.0 -41.7
C4 97.9 -43.3 -43.8
C5 -52.5 -78.6 -41.9
N6 -118.1 -114.6 51.8
C7 -43.3 -145.4 192.2
C8 -129.5 -55.1 -173.6
N9 -261.4 -82.4 -138.6
O10 -80.0 -13.4 -266.0
H11 261.1 21.0 162.3
H12 236.4 191.9 153.8
H13 77.6 210.1 -163.4
H14 94.5 301.1 4.1
H15 -44.3 202.3 -33.7
H16 148.7 -123.6 3.7
H17 120.6 -45.9 -150.3
H18 -35.7 -45.5 244.3
H19 -109.5 -210.4 252.0
H20 54.9 -180.9 176.3
H21 -298.8 -119.2 -58.3
H22 -326.3 -69.0 -232.8

## [N-]=[N+]=C[C@@H]1C[C@H]([N+](=O)[O-])CO1

Energy above the relaxed shape: 501 zJ

Forces:
N1 0.820 -0.563 -6.319
N2 -3.689 -0.053 13.154
C3 4.756 -1.638 -10.506
C4 2.895 1.606 0.591
C5 3.056 -12.277 1.315
C6 4.769 -5.384 -0.260
N7 -4.773 -0.184 -7.970
O8 0.346 -0.975 1.723
O9 -2.887 2.806 6.382
C10 -1.850 9.585 -0.936
O11 0.616 4.166 1.170
H12 -3.277 -1.274 0.215
H13 -1.679 0.205 -0.452
H14 -2.932 1.311 -0.905
H15 1.887 4.201 0.464
H16 3.995 1.628 3.495
H17 0.244 -0.375 -1.556
H18 -2.299 -2.783 0.395

Positions:
N1 -20.6 -112.5 -415.6
N2 -20.5 -100.0 -306.6
C3 -44.8 -99.4 -160.6
C4 43.7 -13.2 -93.6
C5 72.5 -54.2 46.5
C6 16.0 41.7 139.8
N7 -107.4 2.0 196.0
O8 -178.6 -77.0 132.2
O9 -146.0 81.5 273.1
C10 23.1 153.3 52.5
O11 -28.4 105.0 -71.1
H12 -133.2 -135.3 -123.3
H13 143.8 2.8 -141.9
H14 184.1 -78.6 69.8
H15 22.9 -165.4 55.2
H16 68.8 36.4 226.4
H17 -42.6 232.5 96.4
H18 125.3 210.5 42.7

## CC(=O)C[C@@H](C)OC(=O)COc1ccccc1

Energy above the relaxed shape: 61 zJ

Forces:
C1 0.004 -0.055 0.017
C2 0.013 0.044 0.037
O3 0.003 -0.009 -0.008
C4 0.018 -0.032 0.007
C5 0.001 0.012 -0.042
C6 -0.002 0.009 0.022
O7 -0.031 0.018 -0.004
C8 0.024 -0.004 -0.011
O9 0.004 -0.008 0.023
C10 -0.068 -0.018 0.008
O11 0.053 -0.012 0.080
C12 -0.316 -0.535 0.321
C13 -1.171 -2.911 2.364
C14 -3.051 5.485 -8.850
C15 2.810 -0.203 2.603
C16 0.638 0.045 0.461
C17 -0.025 0.032 -0.027
H18 -0.008 0.007 -0.003
H19 -0.007 0.023 -0.035
H20 -0.006 0.007 0.008
H21 -0.005 0.011 -0.023
H22 -0.001 0.002 0.003
H23 -0.004 -0.014 0.027
H24 0.003 -0.006 -0.008
H25 0.000 0.001 -0.011
H26 0.003 -0.002 -0.002
H27 0.007 0.000 0.003
H28 0.044 -0.013 0.001
H29 0.160 0.249 -0.158
H30 1.154 -2.017 3.278
H31 -0.267 -0.036 -0.182
H32 0.017 -0.060 0.087
H33 0.009 -0.006 0.010

Positions:
C1 106.5 283.0 248.6
C2 -7.1 184.6 259.5
O3 -81.0 182.4 355.5
C4 -21.7 87.6 144.4
C5 -138.6 -7.9 159.8
C6 -273.2 57.5 140.8
O7 -128.3 -107.9 55.0
C8 -40.9 -206.1 75.0
O9 24.4 -222.6 175.0
C10 -33.5 -300.2 -44.2
O11 -61.0 -238.7 -167.6
C12 24.9 -140.6 -207.9
C13 -13.8 -69.7 -321.6
C14 69.9 26.5 -361.5
C15 186.5 64.2 -306.5
C16 224.3 -7.0 -193.7
C17 144.5 -109.7 -143.4
H18 201.2 229.1 243.1
H19 97.2 341.1 156.9
H20 106.7 348.9 334.7
H21 -30.5 143.6 50.9
H22 71.6 31.2 137.6
H23 -132.3 -58.3 255.9
H24 -287.3 133.9 216.9
H25 -352.7 -16.2 149.9
H26 -279.3 103.3 42.1
H27 -109.8 -376.8 -31.4
H28 64.3 -348.0 -42.7
H29 -107.1 -95.7 -369.4
H30 35.9 86.3 -458.5
H31 249.1 143.4 -344.7
H32 317.2 16.4 -143.6
H33 176.8 -163.5 -55.6

## CC(=O)C/C(=C/CCl)C1CC1

Energy above the relaxed shape: 63 zJ

Forces:
C1 4.093 0.313 -0.330
C2 -0.305 -1.600 -0.700
O3 -0.540 1.023 -0.134
C4 0.178 -1.104 1.795
C5 1.008 1.060 -0.419
C6 -3.807 2.239 3.114
C7 2.760 -0.883 -0.628
Cl8 -0.463 -0.047 -0.317
C9 0.447 0.255 -1.738
C10 -4.500 1.133 2.173
C11 -2.953 -1.543 0.257
H12 -0.102 -0.435 1.497
H13 -1.918 -0.281 -1.253
H14 -1.370 0.715 0.529
H15 -0.288 0.635 -1.084
H16 -0.026 -0.199 -0.302
H17 2.488 -2.011 -2.611
H18 -1.670 0.704 1.029
H19 -0.075 -0.014 -0.050
H20 0.385 -0.124 0.390
H21 1.462 -1.041 0.143
H22 2.697 0.519 -1.261
H23 2.048 0.701 -0.127
H24 0.456 -0.014 0.026

Positions:
C1 -124.3 -326.6 -80.0
C2 -103.2 -176.5 -86.5
O3 -190.6 -105.4 -128.6
C4 31.6 -124.1 -43.0
C5 34.0 23.7 -30.5
C6 117.8 93.4 -110.1
C7 121.0 241.9 -115.7
Cl8 281.4 298.9 -45.2
C9 -56.1 83.2 73.1
C10 -33.1 45.2 214.1
C11 -5.4 188.2 169.3
H12 -130.2 -355.7 22.2
H13 -210.1 -359.1 -130.4
H14 -33.3 -378.7 -121.1
H15 55.7 -173.7 54.8
H16 108.0 -158.5 -112.3
H17 179.5 44.1 -174.8
H18 48.8 290.6 -57.4
H19 121.5 279.5 -217.4
H20 -159.5 92.4 39.6
H21 48.3 -14.4 243.2
H22 -128.8 27.2 274.5
H23 94.8 216.6 163.0
H24 -78.1 263.1 198.6